## Calculated proton affinities (gas phase, 298.15 K, ±0.5 kcal/mol)

### Cc1ccc(C(O)COP(=O)(O)O)cc1

{"ion_formed": "Cc1ccc(C(O)COP(O)(O)=[OH+])cc1", "atom": "O", "proton_affinity_kcal_per_mol": 217.5}
{"ion_formed": "Cc1ccc(C(O)C[OH+]P(=O)(O)O)cc1", "atom": "O", "proton_affinity_kcal_per_mol": 187.7}

### O=C(OO)C1CCCO1

{"ion_formed": "OOC(=[OH+])C1CCCO1", "atom": "O", "proton_affinity_kcal_per_mol": 196.3}
{"ion_formed": "O=C(OO)C1CCC[OH+]1", "atom": "O", "proton_affinity_kcal_per_mol": 195.6}

### O=C(O)c1ccnc(-c2ccccc2)n1

{"ion_formed": "O=C(O)c1ccnc(-c2ccccc2)[nH+]1", "atom": "N", "proton_affinity_kcal_per_mol": 218.0}
{"ion_formed": "O=C(O)c1cc[nH+]c(-c2ccccc2)n1", "atom": "N", "proton_affinity_kcal_per_mol": 213.9}
{"ion_formed": "OC(=[OH+])c1ccnc(-c2ccccc2)n1", "atom": "O", "proton_affinity_kcal_per_mol": 197.9}

### CC(C)C1CCC(C#N)CC1

{"ion_formed": "CC(C)C1CCC(C#[NH+])CC1", "atom": "N", "proton_affinity_kcal_per_mol": 195.6}

### CSC1CCCC(C#N)O1

{"ion_formed": "C[SH+]C1CCCC(C#N)O1", "atom": "S", "proton_affinity_kcal_per_mol": 199.7}
{"ion_formed": "CSC1CCCC(C#[NH+])O1", "atom": "N", "proton_affinity_kcal_per_mol": 191.4}
{"ion_formed": "CSC1CCCC(C#N)[OH+]1", "atom": "O", "proton_affinity_kcal_per_mol": 189.9}

### C=CCC(=O)N(C)CO

{"ion_formed": "C=CCC(=[OH+])N(C)CO", "atom": "O", "proton_affinity_kcal_per_mol": 217.5}